Computed enthalpies of isomers of C9H11ClO (isolated molecules, 298.15 K, from a machine-learned potential, ±0.2 kcal/mol)

isomer: relative enthalpy (kcal/mol)
C#CC[C@@H](C=C)O/C=C/CCl: 0.0
C#CC[C@@H](C=C)O/C=C\CCl: 0.3